Conformers (calculated, isolated molecules, atoms numbered as in the SMILES, hydrogens last, machine-learned potential, ±0.1 kcal/mol):

CC(C)(C)/C=C/CCc1ccccc1:

conformer: shape | ΔE (kcal/mol)
1: C1-C2-C5-C6 -120°; C5-C6-C7-C8 -111°; C6-C7-C8-C9 61°; C7-C8-C9-C10 -99° | 0.00
2: C1-C2-C5-C6 2°; C5-C6-C7-C8 -110°; C6-C7-C8-C9 64°; C7-C8-C9-C10 -96° | 0.01
3: C1-C2-C5-C6 -121°; C5-C6-C7-C8 -116°; C6-C7-C8-C9 -62°; C7-C8-C9-C10 -78° | 0.38
4: C1-C2-C5-C6 -1°; C5-C6-C7-C8 -116°; C6-C7-C8-C9 -180°; C7-C8-C9-C10 -89° | 0.60
5: C1-C2-C5-C6 121°; C5-C6-C7-C8 0°; C6-C7-C8-C9 -180°; C7-C8-C9-C10 -89° | 0.99

Cc1cc2c(Cl)c([Si@](C)(CBr)CNO)nc(Br)c2cn1:

1: C5-C7-Si8-C9 65°; C7-Si8-C10-Br11 -175°; C7-Si8-C12-N13 49°; Si8-C12-N13-O14 43°; C12-N13-O14-H33 122°; hydrogen bond N13-H···N15 2.26 Å | 0.00
2: C5-C7-Si8-C9 -61°; C7-Si8-C10-Br11 -174°; C7-Si8-C12-N13 74°; Si8-C12-N13-O14 179°; C12-N13-O14-H33 126° | 0.30
3: C5-C7-Si8-C9 67°; C7-Si8-C10-Br11 -47°; C7-Si8-C12-N13 -62°; Si8-C12-N13-O14 -179°; C12-N13-O14-H33 127°; hydrogen bond N13-H···N15 2.28 Å | 0.47
4: C5-C7-Si8-C9 -72°; C7-Si8-C10-Br11 -71°; C7-Si8-C12-N13 32°; Si8-C12-N13-O14 176°; C12-N13-O14-H33 125° | 1.05
5: C5-C7-Si8-C9 173°; C7-Si8-C10-Br11 50°; C7-Si8-C12-N13 -175°; Si8-C12-N13-O14 177°; C12-N13-O14-H33 124° | 2.16